**Effects of one substituent, computed (isolated molecules, 298.15 K, machine-learned potential, ±2 kJ/mol)**

Bond dissociation enthalpy:

substituent	molecule	product	bond dissociation enthalpy (kJ/mol)
carbamoyl	COc1cc(C(N)=O)[nH]n1	COc1[c]c(C(N)=O)[nH]n1 + [H]	507.2
4-methoxyphenyl	COc1ccc(-c2cc(OC)n[nH]2)cc1	COc1ccc(-c2[c]c(OC)n[nH]2)cc1 + [H]	508.5
aminomethyl	COc1cc(CN)[nH]n1	COc1[c]c(CN)[nH]n1 + [H]	508.8
propargyl	C#CCc1cc(OC)n[nH]1	C#CCc1[c]c(OC)n[nH]1 + [H]	509.3
hydroxymethyl	COc1cc(CO)[nH]n1	COc1[c]c(CO)[nH]n1 + [H]	509.3
methylthio	COc1cc(SC)[nH]n1	COc1[c]c(SC)[nH]n1 + [H]	509.8
H	COc1cc[nH]n1	COc1[c]c[nH]n1 + [H]	510.1
methoxy	COc1cc(OC)[nH]n1	COc1[c]c(OC)[nH]n1 + [H]	510.6
formyl	COc1cc(C=O)[nH]n1	COc1[c]c(C=O)[nH]n1 + [H]	511.0
mercapto	COc1cc(S)[nH]n1	COc1[c]c(S)[nH]n1 + [H]	511.8
methylsulfonyl	COc1cc(S(C)(=O)=O)[nH]n1	COc1[c]c(S(C)(=O)=O)[nH]n1 + [H]	514.3
fluoro	COc1cc(F)[nH]n1	COc1[c]c(F)[nH]n1 + [H]	515.4

substituent	molecule	product	bond dissociation enthalpy (kJ/mol)
phenyl	CC(CCN)Cc1ccccc1	C[CH]CCN + [CH2]c1ccccc1	317.2
methylthio	CSCC(C)CCN	[CH2]SC + C[CH]CCN	333.7
formyl	CC(CC=O)CCN	C[CH]CCN + [CH2]C=O	340.9
cyano	CC(CC#N)CCN	C[CH]CCN + [CH2]C#N	346.8
acetyl	CC(=O)CC(C)CCN	[CH2]C(C)=O + C[CH]CCN	348.0
acetamido	CC(=O)NCC(C)CCN	[CH2]NC(C)=O + C[CH]CCN	349.6
cyclopropyl	CC(CCN)CC1CC1	C[CH]CCN + [CH2]C1CC1	351.2
methoxycarbonyl	COC(=O)CC(C)CCN	[CH2]C(=O)OC + C[CH]CCN	351.4
methoxy	COCC(C)CCN	[CH2]OC + C[CH]CCN	356.2
ethyl	CCCC(C)CCN	[CH2]CC + C[CH]CCN	361.0
isopropyl	CC(C)CC(C)CCN	[CH2]C(C)C + C[CH]CCN	361.4
aminomethyl	CC(CCN)CCN	C[CH]CCN + [CH2]CN	364.3
hydroxy	CC(CO)CCN	C[CH]CCN + [CH2]O	365.3
acetoxy	CC(=O)OCC(C)CCN	[CH2]OC(C)=O + C[CH]CCN	366.4
H	CC(C)CCN	[CH3] + C[CH]CCN	366.5
chloro	CC(CCl)CCN	C[CH]CCN + [CH2]Cl	367.9
hydroxymethyl	CC(CCN)CCO	C[CH]CCN + [CH2]CO	372.1
nitro	CC(CCN)C[N+](=O)[O-]	C[CH]CCN + [CH2][N+](=O)[O-]	376.2
fluoro	CC(CF)CCN	C[CH]CCN + [CH2]F	378.5
methylsulfonyl	CC(CCN)CS(C)(=O)=O	C[CH]CCN + [CH2]S(C)(=O)=O	382.9

Proton affinity:

substituent	molecule	product	proton affinity (kJ/mol)
chloro	COC(=O)CNS(=O)(=O)CCl	COC(=O)CNS(=O)(=[OH+])CCl	822.3
methylsulfonyl	COC(=O)CNS(=O)(=O)CS(C)(=O)=O	COC(=O)CNS(=O)(=[OH+])CS(C)(=O)=O	824.4
bromo	COC(=O)CNS(=O)(=O)CBr	COC(=O)CNS(=O)(=[OH+])CBr	838.2
hydroxy	COC(=O)CNS(=O)(=O)CO	COC(=O)CNS(=O)(=[OH+])CO	840.3
mercapto	COC(=O)CNS(=O)(=O)CS	COC(=O)CNS(=O)(=[OH+])CS	843.5
acetoxy	COC(=O)CNS(=O)(=O)COC(C)=O	COC(=O)CNS(=O)(=[OH+])COC(C)=O	846.4
formyl	COC(=O)CNS(=O)(=O)CC=O	COC(=O)CNS(=O)(=[OH+])CC=O	850.3
ethynyl	C#CCS(=O)(=O)NCC(=O)OC	C#CCS(=O)(=[OH+])NCC(=O)OC	850.8
methoxycarbonyl	COC(=O)CNS(=O)(=O)CC(=O)OC	COC(=O)CNS(=O)(=[OH+])CC(=O)OC	852.4
carboxy	COC(=O)CNS(=O)(=O)CC(=O)O	COC(=O)CNS(=O)(=[OH+])CC(=O)O	852.8
vinyl	C=CCS(=O)(=O)NCC(=O)OC	C=CCS(=O)(=[OH+])NCC(=O)OC	859.3
methyl	CCS(=O)(=O)NCC(=O)OC	CCS(=O)(=[OH+])NCC(=O)OC	860.5
hydroxymethyl	COC(=O)CNS(=O)(=O)CCO	COC(=O)CNS(=O)(=[OH+])CCO	860.8
benzyl	COC(=O)CNS(=O)(=O)CCc1ccccc1	COC(=O)CNS(=O)(=[OH+])CCc1ccccc1	864.8
amino	COC(=O)CNS(=O)(=O)CN	COC(=O)CNS(=O)(=[OH+])CN	867.1
cyclopropyl	COC(=O)CNS(=O)(=O)CC1CC1	COC(=O)CNS(=O)(=[OH+])CC1CC1	867.5
isopropyl	COC(=O)CNS(=O)(=O)CC(C)C	COC(=O)CNS(=O)(=[OH+])CC(C)C	868.2
phenyl	COC(=O)CNS(=O)(=O)Cc1ccccc1	COC(=O)CNS(=O)(=[OH+])Cc1ccccc1	870.5
tert-butyl	COC(=O)CNS(=O)(=O)CC(C)(C)C	COC(=O)CNS(=O)(=[OH+])CC(C)(C)C	871.2
dimethylamino	COC(=O)CNS(=O)(=O)CN(C)C	COC(=O)CNS(=O)(=[OH+])CN(C)C	873.2